Calculated heats of reaction (isolated molecules, 298.15 K, ±2 kJ/mol):

| reaction | type | ΔH (kJ/mol) |
| --- | --- | --- |
| CCSCOC + ClCl -> COCSCCCl + Cl | chlorination of a saturated carbon | -122 |
| CCSCOC(C)=O + O -> CC(=O)O + CCSCO | hydrolysis of the C(=O)-O bond | 4 |